Computed geometry (isolated molecules, Å, at the energy minimum)

**C[Si](C)(C)CSSCc1ccc(C(F)(F)F)cc1, C12H17F3S2Si**

Rotational constants (GHz): 0.374, 0.242, 0.169

35
C[Si](C)(C)CSSCc1ccc(C(F)(F)F)cc1 C12H17F3S2Si
H 4.594 0.691 1.246
Si 2.165 0.537 0.806
F -2.699 2.895 -1.961
C 3.842 -0.096 1.320
S -0.199 -3.623 0.551
H -2.258 -3.936 -0.524
H 1.217 1.469 -1.278
C 2.178 1.040 -0.991
C -1.416 -3.290 -0.778
C -2.692 -1.320 0.116
C -1.519 0.358 -1.762
F -1.567 2.981 -0.136
C -2.973 0.038 0.138
H 0.817 -1.072 2.127
H -0.563 -1.407 -2.513
C -2.594 2.358 -0.741
C 0.879 -0.826 1.066
H 3.827 -0.450 2.351
C -1.816 -1.852 -0.830
H 1.618 1.697 2.928
C 1.639 1.974 1.873
H -0.094 -0.460 0.736
C -1.243 -1.003 -1.775
C -2.374 0.877 -0.797
H 2.330 2.811 1.762
H -1.067 1.014 -2.492
H -3.646 0.446 0.878
H 4.162 -0.926 0.689
H -0.994 -3.619 -1.725
H 0.644 2.323 1.594
H 2.948 1.791 -1.176
H -3.135 -1.972 0.858
H 2.377 0.187 -1.641
F -3.698 2.684 -0.063
S 1.310 -2.320 0.146

**C[Si](C)(C)CSSCc1ccc(Cl)cc1, C11H17ClS2Si**

Rotational constants (GHz): 0.414, 0.327, 0.209

32
C[Si](C)(C)CSSCc1ccc(Cl)cc1 C11H17ClS2Si
H -2.541 -1.225 0.596
H -3.444 -1.863 -0.779
C 0.555 0.535 3.164
H -0.310 -1.715 -3.710
H -1.101 2.707 1.150
C 1.779 0.523 2.510
C 1.986 1.284 1.358
Si -1.198 -1.095 -1.479
H 0.757 -2.151 -0.367
H 2.576 -0.106 2.885
H 4.133 1.159 1.262
H 3.383 2.023 -0.090
C 0.458 -1.121 -0.569
H 1.088 2.663 -0.016
H -0.803 -3.146 -2.807
C 0.943 2.074 0.879
C -1.650 0.668 -1.889
H 0.342 -0.600 0.382
C -0.291 2.097 1.522
H -2.020 -2.125 -3.570
H -2.617 0.712 -2.393
C 3.268 1.187 0.597
H -2.188 -2.841 -0.021
C -1.069 -2.113 -3.036
Cl -2.014 1.322 3.450
H -1.718 1.269 -0.980
C -2.459 -1.825 -0.312
H -0.908 1.130 -2.541
H 0.391 -0.059 4.051
S 1.748 -0.314 -1.544
S 3.401 -0.369 -0.360
C -0.475 1.319 2.656

**C[Si](C)(C)CSSCc1ccc([N+](=O)[O-])cc1, C11H17NO2S2Si**

Rotational constants (GHz): 0.391, 0.284, 0.190

34
C[Si](C)(C)CSSCc1ccc([N+](=O)[O-])cc1 C11H17NO2S2Si
O -1.415 4.299 0.704
H 3.505 0.179 -0.697
C 2.429 0.004 -0.659
H -3.974 -1.562 -1.488
H 3.993 -2.308 1.107
C -2.888 -1.489 -1.549
C -1.389 2.363 -0.545
S -2.295 -2.721 -0.331
C 0.112 -1.298 0.869
N -0.829 3.663 -0.160
H -0.442 -0.378 0.678
C -2.998 0.637 -0.213
S -0.273 -2.514 -0.411
H 0.063 2.077 -2.086
H 1.932 0.975 -0.705
O 0.194 4.028 -0.722
Si 1.965 -0.910 0.900
H -2.570 -1.803 -2.541
H 2.148 -0.563 -1.548
H 2.622 -3.072 1.912
C 2.923 -2.505 1.031
H 1.992 -0.349 3.316
C 2.265 0.166 2.394
H -0.198 -1.697 1.836
H 3.320 0.439 2.464
H -2.935 2.468 0.930
H -3.843 0.229 0.325
H 2.760 -3.138 0.157
C -0.791 1.659 -1.576
C -2.497 1.879 0.140
C -1.312 0.418 -1.920
H -0.852 -0.155 -2.712
H 1.687 1.089 2.338
C -2.408 -0.109 -1.238

**C[Si](C)(C)CSSCc1ccncc1, C10H17NS2Si**

Rotational constants (GHz): 0.616, 0.382, 0.280

31
C[Si](C)(C)CSSCc1ccncc1 C10H17NS2Si
N -0.806 0.073 -3.132
H 2.263 -2.937 0.477
H 3.616 -1.893 0.045
C -0.089 -0.792 0.999
H 0.343 1.723 -2.713
S -2.899 0.194 1.661
C 2.527 -1.963 0.063
H 1.759 1.893 0.864
H 2.173 -1.927 -0.968
H -3.587 -0.881 -1.487
C -1.312 1.604 -1.347
C 2.355 -0.672 2.845
H 1.900 0.115 3.447
C -1.898 -0.618 -2.782
H -2.109 -1.499 -3.374
H 3.322 1.234 0.377
C -0.538 1.168 -2.417
H -0.411 -0.724 -0.041
H 1.940 1.127 -0.715
H -3.072 2.290 0.493
H -4.314 1.112 0.034
C -2.731 -0.266 -1.731
H 2.087 -1.630 3.292
H -1.031 2.493 -0.799
C -2.435 0.871 -0.982
Si 1.789 -0.577 1.070
S -0.911 0.489 1.973
H 3.439 -0.562 2.912
H -0.370 -1.772 1.390
C 2.244 1.074 0.331
C -3.247 1.254 0.213

**Cc1ccc(CSSCC(C)C)cc1, C12H18S2**

Rotational constants (GHz): 0.698, 0.429, 0.322

32
Cc1ccc(CSSCC(C)C)cc1 C12H18S2
H 0.305 -3.173 -2.802
H 2.768 0.234 2.698
C -0.061 2.216 0.462
H -0.923 -2.379 -0.725
C -1.372 2.017 0.902
H -2.633 3.755 0.911
H -2.602 0.891 2.248
H 0.135 2.953 -0.307
H -2.318 3.105 -0.693
H 1.994 1.630 0.615
C 0.760 0.516 1.973
C -0.155 -0.449 -2.598
H 1.795 -3.219 -1.858
H -0.466 0.449 -2.062
C -0.097 -1.709 -0.467
C 0.700 -1.350 -1.713
C 1.164 -2.582 -2.475
C 1.874 -0.349 2.469
C 0.989 1.478 0.988
H 0.400 -0.143 -3.486
H -0.738 -0.427 3.180
H 1.728 -2.295 -3.361
C -2.504 2.832 0.344
H -3.443 2.283 0.389
H 1.576 -0.783 -1.389
S 2.453 -1.541 1.210
S 0.800 -2.651 0.811
C -1.594 1.064 1.893
H -1.052 -0.975 -2.931
H 1.580 -0.902 3.359
H -0.518 -0.817 -0.007
C -0.542 0.323 2.424

**Cc1ccc(CSSC[C@H]2CO2)cc1, C11H14OS2**

Rotational constants (GHz): 0.694, 0.440, 0.341

28
Cc1ccc(CSSC[C@H]2CO2)cc1 C11H14OS2
H -1.947 -0.889 -0.830
H 2.737 -0.030 0.736
H 0.207 3.960 0.502
C 1.205 -2.197 1.285
H -1.915 1.209 1.818
C 1.321 1.573 0.927
C 1.719 0.240 0.983
C -0.415 3.385 1.184
H 2.038 2.332 0.645
C 0.810 -0.757 1.326
H -2.837 -1.909 -2.078
S 1.573 -2.073 -1.715
C -0.501 -0.388 1.633
C -0.851 -1.187 -2.706
O -1.856 -0.178 -2.834
C 0.011 1.945 1.220
H -0.331 3.837 2.173
C 0.461 -0.708 -2.165
H -0.797 -1.873 -3.544
H 0.310 -0.040 -1.320
H -1.221 -1.152 1.898
H 2.285 -2.319 1.339
H -1.451 3.478 0.865
H 1.017 -0.172 -2.938
S 0.610 -3.053 -0.220
H 0.747 -2.765 2.096
C -2.038 -1.213 -1.859
C -0.893 0.942 1.581